Heats of reaction (calculated, gas phase, 298.15 K, machine-learned potential, ±0.5 kcal/mol)

reaction	ΔH (kcal/mol)
C=CC(=C)C(C)C + [H][H] (hydrogen) = C=CC(C)C(C)C	-25.8
C=CC(=C)C(C)C + Cl (hydrogen chloride) = C=CC(C)(Cl)C(C)C	-13.4
C=CC(=C)C(C)C + ClCl (chlorine) = C=CC(=C)C(C)CCl + Cl (hydrogen chloride)	-28.4
C=CC(=C)C(C)C + [H][H] (hydrogen) = C=C(CC)C(C)C	-26.9
C=CC(=C)C(C)C + C=CC=C (1,3-butadiene) = C=C(C(C)C)C1CC=CCC1	-35.6
C=CC(=C)C(C)C + Br (hydrogen bromide) = C=C(CCBr)C(C)C	-13.5
C=CC(=C)C(C)C + C=CC=C (1,3-butadiene) = C=CC1(C(C)C)CC=CCC1	-34.1
C=CC(=C)C(C)C + ClCl (chlorine) = C=CC(=C)C(C)(C)Cl + Cl (hydrogen chloride)	-30.3